Relaxed molecules: calculated positions (Å); atoms in the order of the SMILES, hydrogens last

{"atoms": ["F", "C", "C", "O", "C", "O", "H", "H", "H", "H", "H"],
 "positions": [[-0.6, 1.5, -1.16], [-0.35, 0.15, -0.98], [1.03, -0.01, -0.33], [0.76, -0.59, 0.94], [-0.58, -0.29, 1.19], [-1.23, -0.39, -0.06], [-0.49, -0.33, -1.94], [1.5, 0.97, -0.23], [1.68, -0.69, -0.88], [-1.0, -1.03, 1.86], [-0.69, 0.72, 1.59]]}

SMILES: F[C@H]1COCO1

---

{"atoms": ["C", "O", "C", "C", "C", "C", "C", "C", "C", "O", "O", "C", "C", "H", "H", "H", "H", "H", "H", "H", "H", "H", "H", "H", "H"],
 "positions": [[-0.92, -0.65, 4.18], [-1.66, -0.51, 2.98], [-0.96, -0.28, 1.85], [-1.71, -0.18, 0.68], [-1.09, 0.06, -0.53], [0.3, 0.19, -0.61], [0.98, 0.48, -1.93], [0.54, 1.8, -2.54], [0.69, -0.66, -2.88], [-0.24, -0.7, -3.65], [1.57, -1.67, -2.74], [1.04, 0.08, 0.56], [0.43, -0.16, 1.79], [-0.37, 0.26, 4.41], [-1.65, -0.84, 4.96], [-0.23, -1.49, 4.12], [-2.79, -0.29, 0.74], [-1.68, 0.13, -1.44], [2.06, 0.49, -1.76], [1.07, 2.01, -3.47], [0.73, 2.61, -1.83], [-0.53, 1.78, -2.76], [1.27, -2.37, -3.34], [2.12, 0.17, 0.52], [1.03, -0.24, 2.68]]}

SMILES: COc1ccc([C@H](C)C(=O)O)cc1

---

{"atoms": ["C", "C", "C", "C", "C", "C", "C", "C", "C", "C", "H", "H", "H", "H", "H", "H", "H", "H", "H", "H", "H", "H"],
 "positions": [[0.52, -0.98, -5.79], [-0.07, -0.93, -4.74], [-0.78, -0.89, -3.51], [-0.26, -0.42, -2.36], [-0.98, -0.38, -1.12], [-0.45, 0.1, 0.03], [-1.17, 0.13, 1.28], [-0.71, 0.6, 2.45], [0.65, 1.18, 2.72], [1.48, 0.28, 3.63], [1.04, -1.02, -6.72], [-1.8, -1.27, -3.52], [0.76, -0.04, -2.37], [-1.99, -0.76, -1.12], [0.57, 0.48, 0.01], [-2.18, -0.27, 1.26], [-1.37, 0.54, 3.31], [1.18, 1.36, 1.79], [0.52, 2.15, 3.2], [1.66, -0.68, 3.15], [2.44, 0.74, 3.86], [0.95, 0.09, 4.57]]}

SMILES: C#C/C=C/C=C/C=C\CC

---

{"atoms": ["C", "C", "O", "O", "C", "C", "C", "C", "C", "C", "H", "H", "H", "H", "H", "H", "H", "H", "H", "H", "H", "H", "H", "H"],
 "positions": [[-2.59, 2.05, -0.85], [-2.09, 0.64, -0.89], [-2.71, -0.33, -0.52], [-0.84, 0.58, -1.38], [-0.26, -0.71, -1.41], [1.2, -0.74, -1.71], [0.7, -1.09, -0.33], [0.98, -0.17, 0.83], [-0.04, -0.38, 1.94], [2.4, -0.38, 1.34], [-2.02, 2.61, -0.1], [-2.42, 2.54, -1.81], [-3.64, 2.06, -0.59], [-0.92, -1.46, -1.83], [1.57, -1.51, -2.37], [1.68, 0.23, -1.81], [0.69, -2.15, -0.08], [0.89, 0.86, 0.47], [0.05, -1.39, 2.34], [0.14, 0.32, 2.77], [-1.06, -0.25, 1.59], [2.63, 0.3, 2.16], [3.13, -0.23, 0.54], [2.52, -1.41, 1.7]]}

SMILES: CC(=O)O[C@H]1C[C@H]1C(C)C

---

{"atoms": ["C", "C", "O", "C", "C", "N", "O", "C", "O", "C", "C", "C", "O", "H", "H", "H", "H", "H", "H", "H", "H", "H", "H", "H", "H", "H"],
 "positions": [[-4.51, -0.21, -3.16], [-3.43, -0.82, -2.31], [-2.96, -1.91, -2.54], [-2.97, 0.01, -1.13], [-1.75, -0.56, -0.49], [-0.74, 0.2, -0.35], [0.3, -0.54, 0.28], [1.44, 0.19, 0.43], [1.57, 1.33, 0.09], [2.49, -0.69, 1.06], [3.73, 0.09, 1.47], [3.56, 0.82, 2.8], [2.37, 1.58, 2.87], [-4.1, 0.66, -3.68], [-5.33, 0.14, -2.54], [-4.87, -0.93, -3.89], [-3.79, 0.04, -0.41], [-2.78, 1.03, -1.44], [-1.74, -1.6, -0.17], [2.04, -1.21, 1.91], [2.73, -1.45, 0.32], [3.98, 0.81, 0.69], [4.58, -0.59, 1.56], [3.49, 0.09, 3.61], [4.44, 1.44, 2.99], [2.27, 2.05, 2.04]]}

SMILES: CC(=O)C/C=N/OC(=O)CCCO

---

{"atoms": ["C", "N", "C", "C", "C", "C", "C", "N", "O", "O", "C", "H", "H", "H", "H", "H", "H", "H", "H", "H", "H", "H", "H", "H", "H"],
 "positions": [[0.19, 2.18, -1.45], [0.43, 1.6, -0.14], [1.69, 2.09, 0.38], [0.42, 0.15, -0.2], [0.62, -0.54, 1.15], [0.17, -1.97, 0.89], [-0.98, -1.85, -0.13], [-2.31, -2.09, 0.53], [-2.52, -1.52, 1.59], [-3.1, -2.81, -0.05], [-0.93, -0.41, -0.66], [0.22, 3.26, -1.37], [-0.8, 1.9, -1.82], [0.94, 1.86, -2.19], [1.67, 3.18, 0.39], [1.84, 1.75, 1.4], [2.55, 1.77, -0.23], [1.21, -0.21, -0.89], [-0.04, -0.06, 1.88], [1.64, -0.49, 1.52], [0.97, -2.53, 0.42], [-0.14, -2.5, 1.78], [-0.94, -2.6, -0.91], [-1.08, -0.38, -1.74], [-1.71, 0.19, -0.18]]}

SMILES: CN(C)[C@H]1CC[C@@H]([N+](=O)[O-])C1

---

{"atoms": ["C", "O", "C", "C", "C", "C", "C", "O", "C", "O", "C", "C", "C", "O", "C", "C", "H", "H", "H", "H", "H", "H", "H", "H", "H", "H", "H", "H", "H", "H", "H", "H"],
 "positions": [[4.32, 2.42, 1.22], [3.09, 2.62, 1.89], [1.96, 2.32, 1.21], [0.76, 2.55, 1.88], [-0.45, 2.28, 1.26], [-0.49, 1.76, -0.03], [-1.8, 1.45, -0.68], [-2.36, 0.21, -0.18], [-1.87, -0.91, -0.72], [-1.08, -0.91, -1.64], [-2.43, -2.13, -0.03], [-2.19, -3.46, -0.73], [-0.74, -3.95, -0.76], [0.01, -3.47, -1.85], [0.71, 1.53, -0.69], [1.93, 1.81, -0.09], [5.09, 2.73, 1.92], [4.38, 3.03, 0.32], [4.46, 1.37, 0.97], [0.8, 2.95, 2.89], [-1.37, 2.46, 1.79], [-2.56, 2.19, -0.42], [-1.71, 1.38, -1.76], [-3.49, -1.95, 0.12], [-1.98, -2.14, 0.97], [-2.56, -3.43, -1.76], [-2.79, -4.2, -0.2], [-0.73, -5.03, -0.84], [-0.26, -3.69, 0.19], [-0.18, -2.53, -1.94], [0.69, 1.12, -1.69], [2.85, 1.62, -0.63]]}

SMILES: COc1ccc(COC(=O)CCCO)cc1

---

{"atoms": ["C", "C", "C", "C", "O", "C", "C", "C", "C", "Cl", "C", "C", "H", "H", "H", "H", "H", "H", "H", "H", "H"],
 "positions": [[-0.35, 3.19, -2.98], [0.06, 2.44, -2.13], [0.47, 1.5, -1.08], [-0.6, 0.41, -0.9], [-1.85, 0.98, -0.58], [-0.19, -0.53, 0.21], [0.72, -1.55, -0.05], [1.16, -2.39, 0.97], [0.68, -2.19, 2.26], [1.22, -3.23, 3.53], [-0.24, -1.19, 2.54], [-0.67, -0.35, 1.51], [-0.68, 3.86, -3.73], [1.42, 1.04, -1.33], [0.59, 2.03, -0.14], [-0.67, -0.16, -1.83], [-2.03, 1.65, -1.24], [1.09, -1.7, -1.05], [1.86, -3.18, 0.77], [-0.61, -1.06, 3.54], [-1.39, 0.43, 1.71]]}

SMILES: C#CC[C@H](O)c1ccc(Cl)cc1